Electron affinities of radicals, computed (isolated molecules, 298.15 K, ±0.5 kcal/mol)

radical,anion,electron affinity (kcal/mol)
[O]c1c[nH]c(CO)c1,[O-]c1c[nH]c(CO)c1,34.4
[O]Cc1cc[nH]c1,[O-]Cc1cc[nH]c1,41.1
OCC1=CC(O)=C[N]1,OCc1cc(O)c[n-]1,51.2
[O]Cc1cc(O)c[nH]1,[O-]Cc1cc(O)c[nH]1,55.3
OCC1=C[N]C=C1,OCc1cc[n-]c1,56.4
[O]Cc1ccns1,[O-]Cc1ccns1,57.5
[O]c1noc(SCO)n1,[O-]c1noc(SCO)n1,77.8
[O]Cn1cncc1CO,[O-]Cn1cncc1CO,80.3